# Computed geometry (isolated molecules, Å, at the energy minimum)

37
C14H22Si
C 0.170 0.857 -1.706
H 3.322 0.331 -2.890
H 2.439 -2.068 1.042
C -2.720 1.405 -0.878
H 1.214 -1.979 5.409
H -2.200 0.138 -3.845
H -0.389 -3.851 2.590
H -1.928 4.167 -2.517
H -0.156 -3.810 4.344
H 1.254 1.537 -3.447
C 2.465 0.264 -2.233
C 0.741 -1.410 2.053
H -0.594 -0.023 0.093
C -1.980 1.207 -3.841
C 1.080 -1.372 4.514
H -2.942 0.339 -0.820
H -2.416 1.742 0.114
H -1.198 -2.621 3.563
C 1.444 -0.607 -0.215
H 1.939 -0.709 4.414
H -0.750 3.964 -1.216
Si -1.405 1.767 -2.154
C 0.269 0.075 -0.555
H -2.885 1.739 -4.140
H -0.122 -0.748 2.058
C -0.276 -3.195 3.452
H 3.451 -1.036 -0.837
C 1.295 0.943 -2.541
H 0.192 -0.754 4.659
H -1.218 1.392 -4.599
H 1.820 -2.854 3.151
H -0.240 3.824 -2.896
C 2.537 -0.507 -1.078
C 0.915 -2.254 3.278
C 1.569 -1.418 1.003
H -3.646 1.923 -1.133
C -1.050 3.601 -2.200

Structure: CC(C)/C=C/c1cccc([Si](C)(C)C)c1

29
C11H15BO2
H -0.274 1.828 -3.235
H 4.580 0.337 3.437
C 2.972 1.252 0.654
O 3.840 0.319 2.827
C -2.332 -2.611 -0.472
C -3.384 -0.672 0.733
H -0.417 -0.811 0.925
H -2.260 0.453 -2.722
H -3.224 -3.215 -0.307
C 0.766 1.289 -1.445
C -1.486 -0.280 -0.864
C 1.832 0.540 0.710
B 4.053 1.144 1.763
C -1.426 0.474 -2.031
H 5.316 2.403 0.961
C 0.732 0.543 -0.261
H -3.674 0.376 0.671
H 1.630 1.893 -1.682
C -0.306 1.252 -2.320
H 1.689 -0.114 1.564
C -2.695 -1.129 -0.552
O 5.230 1.844 1.732
H -1.851 -2.948 -1.389
H -1.645 -2.797 0.355
H 3.129 1.915 -0.192
H -4.279 -1.267 0.919
H -2.721 -0.788 1.590
C -0.396 -0.233 0.008
H -3.399 -0.999 -1.378

Structure: CC(C)c1cccc(/C=C/B(O)O)c1

29
C11H15BO2
H 2.529 -0.030 -1.506
O -1.010 0.928 -2.298
H -2.547 0.243 -3.957
C 1.574 -2.543 0.687
C 1.080 -0.081 0.821
H 2.894 -1.757 -1.590
H -0.537 1.159 -1.495
C 2.023 -1.138 0.294
O -3.070 0.245 -3.152
H 2.294 -3.283 0.338
H -3.272 1.046 1.350
B -2.321 0.619 -2.076
C 0.661 1.901 2.147
H 1.475 -2.639 1.767
C -0.677 1.878 1.786
H 1.029 2.674 2.807
H -1.356 2.632 2.162
H 1.226 -1.196 -1.723
H 2.998 -0.954 0.752
C -3.075 0.713 -0.708
H -4.158 0.705 -0.784
C 1.535 0.930 1.663
C -2.579 0.883 0.530
C -1.155 0.889 0.919
H -0.655 -0.882 -0.167
H 0.609 -2.782 0.238
C 2.179 -1.022 -1.222
C -0.271 -0.091 0.465
H 2.578 0.952 1.951

Structure: CC(C)c1cccc(/C=C\B(O)O)c1

30
C13H16O
C 1.127 2.292 -1.177
C -0.848 1.215 -2.230
C 0.235 1.216 -1.234
C -2.087 0.734 -2.051
O -2.828 -1.216 -0.700
H 0.129 -0.312 2.959
H -0.239 -0.715 -0.438
C -3.951 -0.336 -0.656
H 1.113 -2.590 0.114
H -0.506 -1.465 1.783
H -0.607 1.650 -3.193
C 1.439 0.142 0.591
H -2.140 0.608 0.126
H -4.464 -0.295 0.296
H 2.830 3.140 -0.194
H 0.507 -2.033 3.108
H 2.098 -3.134 1.470
H -4.582 -0.360 -1.536
C 1.935 -2.311 0.775
C 0.359 -1.218 2.400
H 2.445 -0.795 2.192
C 1.604 -1.027 1.534
H 2.830 -2.189 0.167
C 2.300 1.236 0.643
C 0.416 0.144 -0.358
H 3.102 1.248 1.370
C 2.148 2.303 -0.239
C -2.599 0.209 -0.770
H -2.776 0.743 -2.886
H 1.008 3.120 -1.864

Structure: CC(C)c1cccc(/C=C\[C@H]2CO2)c1

28
C12H15F
H -2.104 0.643 2.828
C -1.051 0.065 1.026
C -2.053 -0.836 0.664
H -2.698 -2.319 -0.745
C 1.182 -0.018 -3.148
H 2.162 0.185 -1.261
H -2.945 -0.911 1.272
H 2.094 0.088 -3.737
H 0.522 -0.709 -3.674
H 0.079 2.689 4.518
H 2.493 -2.240 -0.829
C -1.914 -1.626 -0.472
H -1.656 2.340 4.340
C 1.504 -0.539 -1.749
C -1.248 0.902 2.214
C -0.772 -1.529 -1.253
H 0.899 0.815 0.508
C -0.495 1.941 2.592
F -0.988 4.054 3.520
H 0.354 2.265 2.002
C 0.255 -0.644 -0.905
H 1.628 -2.629 -2.316
C 0.100 0.139 0.231
H 0.686 0.951 -3.103
H -0.674 -2.149 -2.135
C -0.768 2.713 3.832
H 3.164 -1.769 -2.396
C 2.243 -1.874 -1.824

Structure: CC(C)c1cccc(/C=C/CF)c1